Reaction enthalpies from bond strengths (computed, isolated molecules, 298.15 K, bond dissociation enthalpies in kcal/mol, from a machine-learned potential, ±0.5 kcal/mol)

CN(C)CCCC#N + F (hydrogen fluoride) → CN(C)CCF + CC#N (acetonitrile): ΔH 12.2 kcal/mol
  broken: C-C in CN(C)CCCC#N 84.2, F-H in F (hydrogen fluoride) 136.3
  formed: C-F in CN(C)CCF 112.0, C-H in CC#N (acetonitrile) 96.3